Distorted molecules, computed positions (bohr) and forces (hartree/bohr, ±0.00018). Atoms in the order of the SMILES, hydrogens last

# O=C(O)C[C@H](O)/C=C/C(=O)CO

Energy above the relaxed shape: 0.0112 hartree

atom,x (bohr),y (bohr),z (bohr),Fx (hartree/bohr),Fy (hartree/bohr),Fz (hartree/bohr)
O1,-1.713,2.299,-4.149,-0.0126,-0.0245,-0.0260
C2,-1.736,4.035,-2.731,0.0310,0.0213,0.0353
O3,-3.685,5.587,-2.317,-0.0168,-0.0116,-0.0190
C4,0.584,4.764,-1.172,-0.0061,0.0051,-0.0158
C5,2.385,2.562,-0.599,-0.0234,0.0091,-0.0029
O6,3.313,1.540,-2.844,0.0145,-0.0060,0.0075
C7,1.097,0.740,1.180,0.0230,-0.0327,-0.0443
C8,0.960,-1.756,0.708,0.0058,0.0005,-0.0213
C9,-0.295,-3.489,2.490,-0.0244,0.0192,0.0275
O10,-1.351,-2.757,4.469,0.0209,-0.0130,-0.0315
C11,-0.394,-6.236,1.789,0.0163,0.0108,0.0133
O12,-1.527,-7.637,3.676,-0.0003,-0.0231,-0.0135
H13,-5.013,4.982,-3.482,0.0094,0.0087,0.0124
H14,-0.044,5.651,0.516,-0.0054,0.0073,0.0168
H15,1.541,6.246,-2.267,0.0015,-0.0055,0.0016
H16,3.953,3.381,0.391,0.0118,0.0029,0.0053
H17,1.888,1.161,-3.874,-0.0105,-0.0024,-0.0076
H18,0.340,1.382,2.857,-0.0145,0.0176,0.0345
H19,1.704,-2.555,-1.127,-0.0072,0.0099,0.0253
H20,1.577,-6.794,1.544,0.0023,-0.0046,-0.0034
H21,-1.312,-6.375,-0.017,-0.0079,-0.0043,-0.0104
H22,-2.022,-6.466,4.927,-0.0073,0.0155,0.0161

# C=C(O)CO/C=C\P(C)C

Energy above the relaxed shape: 0.0823 hartree

atom,x (bohr),y (bohr),z (bohr),Fx (hartree/bohr),Fy (hartree/bohr),Fz (hartree/bohr)
C1,4.290,-2.219,-5.249,0.0384,-0.0415,0.0028
C2,2.085,-1.680,-4.228,-0.0229,0.0173,0.0056
O3,1.095,0.698,-4.407,0.0085,0.0033,-0.0088
C4,0.305,-3.557,-3.029,0.1184,0.0101,0.0576
O5,-0.820,-2.548,-0.890,0.0011,0.0007,0.0233
C6,0.869,-2.247,1.048,-0.0762,0.1333,0.0345
C7,0.640,-0.101,2.613,-0.0889,-0.0478,-0.1543
P8,-1.697,2.407,1.447,0.0998,0.0142,0.0031
C9,-4.401,1.302,2.728,-0.0706,0.0213,0.0616
C10,-0.673,4.966,3.835,0.0829,-0.0935,-0.0060
H11,5.591,-0.875,-6.081,-0.0089,0.0024,-0.0004
H12,5.093,-4.213,-5.048,-0.0169,0.0308,-0.0037
H13,-0.130,1.080,-3.115,-0.0010,-0.0057,0.0051
H14,1.429,-5.282,-2.632,-0.0082,0.0057,0.0022
H15,-0.993,-3.952,-4.209,-0.0990,-0.0295,-0.0841
H16,2.092,-3.557,1.477,0.0646,-0.0780,0.0115
H17,1.777,0.151,4.003,0.0726,0.0158,0.0923
H18,-5.869,2.833,2.552,0.0092,-0.0141,-0.0044
H19,-4.347,1.015,4.815,0.0036,-0.0050,-0.0140
H20,-5.094,-0.323,1.816,-0.0078,-0.0212,-0.0116
H21,-1.875,6.327,3.542,-0.0628,0.0831,-0.0070
H22,-0.624,4.229,5.780,-0.0069,0.0035,-0.0070
H23,1.347,5.544,3.369,-0.0288,-0.0051,0.0018